Computed isomers (gas phase, 298.15 K):

C5H9NO4 (±0.2 kcal/mol):

isomer: enthalpy above the lowest of these (kcal/mol)
CO[C@@H]1CO[C@@H](ON=O)C1: 0.0
CO[C@@H]1CO[C@H](ON=O)C1: 0.8

C8H7F3 (±0.2 kcal/mol):

C#C/C(=C\C(F)(F)F)C1CC1: 0.0
C#C/C(=C/C(F)(F)F)C1CC1: 0.6

C15H19ClN6S (±0.3 kcal/mol):

NN[C@@H]1CNCc2nncnc2C[C@H]1SCc1cccc(Cl)c1: 0.0
NN[C@@H]1CNCc2nncnc2C[C@@H]1SCc1cccc(Cl)c1: 2.5

C4H11N3OS (±0.19 kcal/mol):

NN[C@@H]1CCS[C@H]1NO: 0.0
NN[C@@H]1CCS[C@@H]1NO: 0.3

C8H11NO3 (±0.5 kcal/mol):

NC(=O)[C@@H]1C[C@H](C2CC2)OC1=O: 0.0
CC(=O)N[C@@H]1C=C(CC(=O)O)C1: 13.0
CC(=O)Oc1cc(C(C)C)on1: 29.8
COCC/C(=N/O)c1ccco1: 67.7
O=C(CC1CC1)O/N=C/[C@@H]1CO1: 90.0

C6H10O2 (±0.4 kcal/mol):

CC(C)=CCC(=O)O: 0.0
C=C(C)CC(=O)OC: 11.1
CC[C@@H](C=O)CC=O: 16.1

C9H14O2 (±0.2 kcal/mol):

CC(C)[C@@H]1CC[C@H](C=O)C1=O: 0.0
CC(C)[C@@H]1CC[C@@H](C=O)C1=O: 0.4

C12H16O2 (±0.2 kcal/mol):

COc1ccc(/C=C/CCCO)cc1: 0.0
COc1ccc(/C=C\CCCO)cc1: 1.2